## Heart of single atoms of Si, Si20, calculated

Start (Å):
Si -0.01 1.86 0.10
Si 0.71 3.61 0.06
Si 2.39 4.50 -0.09
Si 4.09 4.32 0.08
Si 5.64 3.14 0.01
Si 6.15 1.35 0.08
Si 5.49 -0.32 0.05
Si 4.49 -1.72 0.13
Si 2.99 -2.98 0.03
Si 1.64 -4.33 -0.01
Si 0.36 -5.67 -0.10
Si -1.54 -4.30 0.04
Si -2.94 -3.00 -0.07
Si -4.46 -1.92 0.05
Si -5.61 -0.33 -0.05
Si -6.19 1.46 -0.05
Si -5.66 3.20 0.13
Si -4.25 4.43 0.08
Si -2.44 4.54 -0.04
Si -0.91 3.50 -0.03

Relaxed: Si20
Energy released: 1129 kcal/mol, ±2%

Relaxed positions (Å):
Si (-0.56, -0.33, 1.24); Si (-0.03, 1.92, 0.02); Si (1.59, 1.89, -1.83); Si (2.94, 0.70, -0.29); Si (4.61, 0.97, 1.27); Si (4.09, -0.64, 3.00); Si (2.34, 0.54, 2.03); Si (3.48, -1.42, 0.81); Si (1.13, -1.62, 0.34); Si (0.45, -0.10, -1.45); Si (0.62, -2.47, -1.77); Si (-1.60, -1.56, -2.00); Si (-2.01, 0.57, -1.04); Si (-2.53, -1.33, 0.40); Si (-3.66, 0.78, 0.85); Si (-3.96, 2.05, -1.18); Si (-2.35, 2.84, 0.59); Si (-3.21, 4.26, -1.04); Si (-1.59, 2.75, -1.99); Si (0.21, 1.56, 2.40)


## Pair of linked rings of single atoms of Na and O, Na12O12

Start (Å):
Na 3.48 0.01 0.05
Na 2.98 1.67 0.11
Na 1.64 2.73 -0.02
Na 0.03 3.35 -0.03
Na -1.77 3.11 -0.03
Na -2.87 1.59 0.10
Na -3.32 0.06 0.08
Na -2.88 -1.64 0.04
Na -1.77 -3.06 0.01
Na 0.10 -3.37 -0.01
Na 1.74 -2.81 -0.05
Na 2.85 -1.76 -0.01
O 7.02 0.00 -0.01
O 6.27 -0.01 1.71
O 5.25 0.15 2.83
O 3.56 -0.07 3.34
O 1.72 0.04 3.06
O 0.68 0.08 1.72
O 0.19 0.00 -0.04
O 0.61 -0.08 -1.64
O 1.74 0.13 -3.06
O 3.53 -0.00 -3.29
O 5.16 0.09 -2.74
O 6.42 -0.02 -1.67

Relaxed: Na12O12
Energy released: 1323 kcal/mol, ±2%

Relaxed positions (Å):
Na (4.39, 1.08, -0.95); Na (4.84, 1.93, 1.90); Na (1.81, -0.52, -1.46); Na (1.03, 1.96, -0.36); Na (-3.31, 3.27, -0.97); Na (-1.85, -0.10, -1.23); Na (-5.04, 0.47, -0.56); Na (-4.48, -3.20, -0.72); Na (-2.23, -6.07, -0.20); Na (-0.90, -3.23, -0.63); Na (1.47, -5.57, 0.08); Na (1.22, -0.88, 1.37); O (6.32, 1.11, 0.52); O (5.65, 1.61, 4.32); O (6.54, 0.79, 4.40); O (3.19, -0.46, 0.36); O (3.00, 0.57, 1.39); O (2.92, 1.93, 0.79); O (-0.11, 0.14, -0.02); O (-0.09, -1.27, -0.59); O (1.66, 1.59, -2.48); O (2.88, 1.06, -2.69); O (6.39, 2.12, -1.49); O (7.05, 1.88, -0.38)


## Snake of single atoms of N, N12

Start (Å):
N 0.02 0.01 0.05
N 0.62 1.01 0.05
N 1.72 1.77 -0.09
N 2.73 0.97 0.09
N 3.36 -0.27 -0.06
N 4.21 -1.26 0.08
N 5.36 -1.81 -0.04
N 6.13 -0.82 0.04
N 6.81 0.42 0.06
N 7.72 1.38 0.06
N 8.73 1.63 -0.00
N 9.59 0.45 0.02

Relaxed: N10 and N2
Energy released: 438 kcal/mol, ±2%

Relaxed positions (Å):
N (2.19, 2.15, 0.26); N (2.92, 1.84, 1.05); N (3.71, 1.67, 2.05); N (4.52, 0.58, 1.91); N (4.34, -0.07, 0.86); N (5.21, -1.17, 0.88); N (5.29, -1.82, -0.18); N (4.62, -1.47, -1.37); N (4.36, -0.26, -1.60); N (4.11, 0.75, -2.04); N (7.33, 0.60, -0.83); N (8.42, 0.71, -0.72)

Heated to 2200 K, 1.5 ps at each temperature: 2 N3 and 3 N2 (nitrogen)


## Spider of single atoms of Ca and F, Ca23F16

Start (Å):
Ca (2.77, 0.07, 0.07); Ca (1.55, 1.93, -0.04); Ca (-0.60, 2.30, 0.00); Ca (-2.15, 1.11, -0.04); Ca (-2.21, -1.06, 0.03); Ca (-0.75, -2.45, -0.08); Ca (1.60, -2.02, 0.06); F (4.44, 1.82, 1.19); F (6.48, 2.67, 2.08); F (8.02, 3.34, 0.13); F (9.48, 4.03, -1.73); Ca (1.86, 4.55, 1.19); Ca (2.56, 6.45, 2.04); Ca (3.18, 7.96, 0.19); Ca (3.81, 9.51, -1.74); F (-1.85, 4.49, 1.18); F (-2.72, 6.54, 2.04); F (-3.36, 7.89, 0.20); F (-4.11, 9.39, -1.76); Ca (-4.59, 1.79, 1.13); Ca (-6.47, 2.65, 2.06); Ca (-8.05, 3.28, 0.15); Ca (-9.49, 3.76, -1.68); F (-4.46, -1.95, 1.16); F (-6.49, -2.82, 2.01); F (-7.94, -3.39, 0.13); F (-9.50, -4.03, -1.64); Ca (-1.87, -4.51, 1.11); Ca (-2.58, -6.49, 2.01); Ca (-3.32, -8.02, 0.29); Ca (-3.89, -9.61, -1.69); F (1.92, -4.45, 1.31); F (2.69, -6.48, 2.00); F (3.29, -7.93, 0.23); F (3.88, -9.51, -1.71); Ca (4.57, -1.80, 1.18); Ca (6.40, -2.74, 2.14); Ca (7.94, -3.21, 0.14); Ca (9.37, -3.73, -1.71)

Relaxed: Ca23F16
Energy released: 13543 kJ/mol, ±2%

Heated to 2200 K, 1.5 ps at each temperature: Ca18F14, 2 Ca2F and Ca


## Star of single atoms of H and N, H10N10

Start (Å):
H -0.22 2.51 -0.02
N -0.65 1.78 -0.05
H -0.97 0.68 -0.08
N -1.37 -0.32 -0.09
H -1.57 -1.38 0.11
N -1.97 -2.26 -0.13
H -1.01 -2.15 -0.05
N -0.18 -1.42 -0.04
H 0.71 -0.77 0.03
N 1.58 -0.17 -0.02
H 2.44 0.39 0.03
N 3.17 0.93 -0.05
H 1.59 1.14 0.03
N 0.49 1.14 0.05
H -1.54 1.05 0.05
N -2.62 1.18 -0.00
H -2.37 0.43 -0.09
N 0.95 -1.95 -0.03
H 1.78 -2.71 0.01
N 1.57 -1.25 0.04

Relaxed: H3N4, H3N2, H2N2 and 2 HN
Energy released: 5492 kJ/mol, ±2%

Heated to 2200 K, 1.5 ps at each temperature: H3N2, 2 H2N2, H2N, N2 and HN


## Tree of single atoms of Mg and O, Mg8O4

Start (Å):
Mg (-0.08, -0.04, -0.03); Mg (0.09, 1.80, -0.08); Mg (0.00, 3.66, 0.07); Mg (0.09, 5.21, -0.01); Mg (-0.12, 7.19, -0.02); Mg (0.11, 9.03, -0.03); O (-3.80, 3.90, 0.01); O (-1.92, 3.25, 0.03); O (1.83, 3.25, -0.03); O (3.75, 3.84, -0.04); Mg (-2.47, 7.14, 0.02); Mg (2.53, 7.14, -0.01)

Relaxed: Mg8O4
Energy released: 976 kcal/mol, ±2%

Relaxed positions (Å):
Mg (-1.57, -0.18, 1.42); Mg (0.38, 1.18, 0.03); Mg (-1.10, 3.35, 0.30); Mg (0.90, 4.74, -0.87); Mg (-0.09, 7.02, 0.18); Mg (1.17, 9.51, 0.77); O (-0.94, 5.25, -0.07); O (-1.31, 1.58, 0.91); O (0.64, 2.93, -0.57); O (1.57, 6.46, -0.65); Mg (-2.65, 5.81, -0.85); Mg (3.00, 7.71, -0.73)

Heated to 2200 K, 1.5 ps at each temperature: Mg7O4 and Mg